Computed conformers (gas phase, atoms numbered as in the SMILES, hydrogens last, ±0.4 kJ/mol):

**Cn1nnc2c(OCCCO)c(F)ccc21**

conformer,shape,energy above the lowest (kJ/mol)
1,C5-C6-O7-C8 55°; C6-O7-C8-C9 -145°; O7-C8-C9-C10 68°; C8-C9-C10-O11 64°; C9-C10-O11-H26 -84°; hydrogen bond O11-H···N4 2.00 Å,0.00
2,C5-C6-O7-C8 12°; C6-O7-C8-C9 174°; O7-C8-C9-C10 -58°; C8-C9-C10-O11 78°; C9-C10-O11-H26 -52°,9.78
3,C5-C6-O7-C8 -28°; C6-O7-C8-C9 -69°; O7-C8-C9-C10 -61°; C8-C9-C10-O11 72°; C9-C10-O11-H26 -61°,10.07

**Cn1nnc2ccc([Si](C)(C)C)c(OC/N=C/[C@H]3NOC[C@H]3Cl)c21**

conformer,shape,energy above the lowest (kJ/mol)
1,C7-C8-Si9-C10 80°; C8-C13-O14-C15 80°; C13-O14-C15-N16 64°; O14-C15-N16-C17 -127°; N16-C17-C18-N19 132°,0.00
2,C7-C8-Si9-C10 4°; C8-C13-O14-C15 100°; C13-O14-C15-N16 -172°; O14-C15-N16-C17 1°; N16-C17-C18-N19 142°,0.60
3,C7-C8-Si9-C10 -4°; C8-C13-O14-C15 -88°; C13-O14-C15-N16 -71°; O14-C15-N16-C17 -143°; N16-C17-C18-N19 -11°,4.77
4,C7-C8-Si9-C10 43°; C8-C13-O14-C15 -90°; C13-O14-C15-N16 -172°; O14-C15-N16-C17 1°; N16-C17-C18-N19 130°,7.23
5,C7-C8-Si9-C10 40°; C8-C13-O14-C15 -84°; C13-O14-C15-N16 -58°; O14-C15-N16-C17 122°; N16-C17-C18-N19 -143°,8.95

**Cn1nnc2ccc([Si](C)(C)C)c(OC/N=C\[C@H]3NOC[C@H]3Cl)c21**

conformer,shape,energy above the lowest (kJ/mol)
1,C7-C8-Si9-C10 162°; C8-C13-O14-C15 -79°; C13-O14-C15-N16 -72°; O14-C15-N16-C17 108°; N16-C17-C18-N19 76°,0.00
2,C7-C8-Si9-C10 1°; C8-C13-O14-C15 86°; C13-O14-C15-N16 78°; O14-C15-N16-C17 -118°; N16-C17-C18-N19 22°,3.88
3,C7-C8-Si9-C10 -74°; C8-C13-O14-C15 -103°; C13-O14-C15-N16 75°; O14-C15-N16-C17 161°; N16-C17-C18-N19 59°,14.43

**Cn1nnc2ccc([Si](C)(C)C)c(OC/N=C\[C@H]3NOC[C@@H]3Cl)c21**

conformer,shape,energy above the lowest (kJ/mol)
1,C7-C8-Si9-C10 -1°; C8-C13-O14-C15 -87°; C13-O14-C15-N16 -76°; O14-C15-N16-C17 128°; N16-C17-C18-N19 168°,0.00
2,C7-C8-Si9-C10 48°; C8-C13-O14-C15 -103°; C13-O14-C15-N16 64°; O14-C15-N16-C17 -146°; N16-C17-C18-N19 -6°,12.68
3,C7-C8-Si9-C10 37°; C8-C13-O14-C15 -78°; C13-O14-C15-N16 -69°; O14-C15-N16-C17 114°; N16-C17-C18-N19 74°,13.95
4,C7-C8-Si9-C10 -3°; C8-C13-O14-C15 86°; C13-O14-C15-N16 69°; O14-C15-N16-C17 -129°; N16-C17-C18-N19 62°,17.12